Conformers (computed, gas phase, atoms numbered as in the SMILES, hydrogens last, machine-learned potential, ±0.004 eV)

C=C[C@@](C)(Cl)c1nccc(C(F)(F)F)n1:

conformer: shape, relative energy (eV)
1: C1-C2-C3-C4 3°; C2-C3-C6-N7 -42°; C9-C10-C11-F12 -2°, 0.000
2: C1-C2-C3-C4 4°; C2-C3-C6-N7 -47°; C9-C10-C11-F12 119°, 0.000
3: C1-C2-C3-C4 5°; C2-C3-C6-N7 138°; C9-C10-C11-F12 114°, 0.009
4: C1-C2-C3-C4 -109°; C2-C3-C6-N7 -21°; C9-C10-C11-F12 -1°, 0.043
5: C1-C2-C3-C4 115°; C2-C3-C6-N7 -64°; C9-C10-C11-F12 120°, 0.058

OCCc1ccc(-c2cccs2)o1:

1: H14-O1-C2-C3 56°; O1-C2-C3-C4 -63°; C2-C3-C4-C5 103°; C6-C7-C8-C9 -178°, 0.000
2: H14-O1-C2-C3 -55°; O1-C2-C3-C4 70°; C2-C3-C4-C5 118°; C6-C7-C8-C9 177°, 0.009
3: H14-O1-C2-C3 -56°; O1-C2-C3-C4 63°; C2-C3-C4-C5 -104°; C6-C7-C8-C9 -4°, 0.012
4: H14-O1-C2-C3 179°; O1-C2-C3-C4 180°; C2-C3-C4-C5 -110°; C6-C7-C8-C9 -178°, 0.055
5: H14-O1-C2-C3 -68°; O1-C2-C3-C4 -177°; C2-C3-C4-C5 -108°; C6-C7-C8-C9 -178°, 0.067

O=S(=O)(N[C@@H]1CCCN1)c1ncns1:

1: O1-S2-N4-C5 47°; S2-N4-C5-C6 -142°; O1-S2-C10-N11 -58°, 0.000
2: O1-S2-N4-C5 -47°; S2-N4-C5-C6 -168°; O1-S2-C10-N11 162°, 0.028
3: O1-S2-N4-C5 42°; S2-N4-C5-C6 -83°; O1-S2-C10-N11 -54°, 0.097